Calculated isomers (gas phase, 298.15 K)

**C10H13F2N (±2 kJ/mol)**

isomer	enthalpy above the lowest of these (kJ/mol)
Cc1ccc([C@H](N)CC(F)F)cc1	0.0
NC[C@H](Cc1ccccc1)C(F)F	16.0
NC[C@H](CF)Cc1ccc(F)cc1	46.2
CN(C)C[C@H](F)c1ccc(F)cc1	90.7

**C10H12FNO (±1 kJ/mol)**

isomer	enthalpy above the lowest of these (kJ/mol)
NC/C=C\[C@H](O)c1ccc(F)cc1	0.0
NC/C=C/[C@H](O)c1ccc(F)cc1	2.1

**C11H16O (±0.9 kJ/mol)**

isomer	enthalpy above the lowest of these (kJ/mol)
C=C(C)CC(=O)/C=C/C1CCC1	0.0
C=C(C)CC(=O)/C=C\C1CCC1	7.9